# Calculated electron affinities of radicals (gas phase, 298.15 K, ±0.5 kcal/mol)

radical: anion; electron affinity (kcal/mol)
- N[C](C=O)C(=O)NCO: N[C-](C=O)C(=O)NCO; 50.4
- [O]CCC(Br)CCc1ccco1: [O-]CCC(Br)CCc1ccco1; 55.2
- NC(C=O)C(=O)NC[O]: NC(C=O)C(=O)NC[O-]; 66.2
- NC(C=O)C(=O)[N]CO: NC(C=O)C(=O)[N-]CO; 80.6